Vibrations (computed, isolated molecules, harmonic):

N#Cc1ccc(CO[SiH2]CCl)cc1, C9H10ClNOSi

Frequencies (harmonic, cm-1): 21, 23, 40, 77, 92, 132, 162, 184, 233, 250, 290, 358, 406, 425, 496, 548, 552, 562, 646, 652, 702, 722, 728, 782, 792, 816, 835, 847, 859, 931, 957, 974, 994, 1036, 1042, 1126, 1126, 1146, 1195, 1203, 1219, 1237, 1305, 1314, 1334, 1405, 1437, 1446, 1509, 1548, 1615, 1662, 2256, 2278, 2281, 3023, 3070, 3071, 3134, 3178, 3200, 3210, 3214
Zero-point energy: 4.582 eV
Entropy at 298.15 K (vibrations below 60 cm^-1 counted as 60): 489.8 J/(mol K)
Rotational constants (GHz): 1.171, 0.331, 0.304

N#Cc1ccc(CO[SiH2]N)cc1, C8H10N2OSi

Frequencies (harmonic, cm-1): 9, 28, 52, 92, 113, 142, 185, 215, 247, 287, 355, 382, 406, 427, 503, 549, 554, 580, 652, 705, 724, 783, 790, 832, 841, 860, 880, 896, 951, 971, 974, 995, 1038, 1045, 1124, 1146, 1194, 1219, 1234, 1304, 1313, 1332, 1400, 1444, 1513, 1548, 1592, 1614, 1662, 2254, 2280, 2292, 3016, 3064, 3176, 3203, 3209, 3218, 3615, 3716
Zero-point energy: 4.510 eV
Entropy at 298.15 K (vibrations below 60 cm^-1 counted as 60): 472.0 J/(mol K)
Rotational constants (GHz): 2.504, 0.328, 0.314

N#Cc1ccc([SiH2]OCCO)cc1, C9H11NO2Si

Frequencies (harmonic, cm-1): 2, 20, 46, 76, 98, 138, 180, 186, 209, 253, 324, 361, 393, 402, 430, 512, 546, 554, 574, 637, 656, 731, 754, 776, 794, 842, 866, 907, 910, 964, 973, 983, 997, 1042, 1083, 1125, 1132, 1134, 1145, 1204, 1225, 1236, 1287, 1290, 1339, 1390, 1410, 1419, 1440, 1506, 1509, 1535, 1589, 1648, 2234, 2282, 2283, 3016, 3026, 3071, 3112, 3173, 3174, 3207, 3208, 3824
Zero-point energy: 4.984 eV
Entropy at 298.15 K (vibrations below 60 cm^-1 counted as 60): 488.7 J/(mol K)
Rotational constants (GHz): 1.354, 0.324, 0.283

N#Cc1ccc([SiH2]OCCl)cc1, C8H8ClNOSi

Frequencies (harmonic, cm-1): 20, 38, 57, 93, 112, 141, 201, 211, 288, 354, 394, 404, 450, 546, 558, 576, 629, 659, 704, 733, 759, 766, 794, 841, 866, 901, 970, 983, 997, 1013, 1043, 1126, 1135, 1172, 1204, 1226, 1281, 1290, 1341, 1371, 1420, 1519, 1535, 1588, 1648, 2277, 2283, 2290, 3078, 3168, 3175, 3182, 3210, 3212
Zero-point energy: 3.833 eV
Entropy at 298.15 K (vibrations below 60 cm^-1 counted as 60): 465.2 J/(mol K)
Rotational constants (GHz): 1.461, 0.351, 0.311

N#Cc1ccc([SiH2]OCc2ccncc2)cc1, C13H12N2OSi

Frequencies (harmonic, cm-1): 24, 25, 54, 56, 62, 106, 135, 184, 192, 212, 259, 299, 344, 380, 386, 395, 442, 490, 546, 556, 572, 602, 635, 660, 676, 734, 743, 767, 784, 795, 816, 839, 852, 864, 887, 909, 962, 979, 981, 995, 1004, 1007, 1018, 1042, 1089, 1106, 1115, 1125, 1133, 1204, 1225, 1235, 1249, 1256, 1292, 1295, 1339, 1361, 1404, 1419, 1445, 1514, 1531, 1534, 1588, 1613, 1647, 1649, 2232, 2282, 2288, 3017, 3086, 3170, 3172, 3172, 3176, 3188, 3199, 3206, 3209
Zero-point energy: 5.954 eV
Entropy at 298.15 K (vibrations below 60 cm^-1 counted as 60): 526.2 J/(mol K)
Rotational constants (GHz): 0.599, 0.389, 0.276

NC(=O)CO[SiH2]C(F)F, C3H7F2NO2Si

Frequencies (harmonic, cm-1): 41, 66, 89, 130, 146, 177, 238, 269, 331, 379, 466, 492, 507, 613, 631, 654, 726, 748, 796, 863, 911, 1014, 1032, 1040, 1103, 1114, 1234, 1290, 1344, 1350, 1370, 1453, 1497, 1638, 1766, 2263, 2281, 3027, 3075, 3100, 3610, 3746
Zero-point energy: 3.014 eV
Entropy at 298.15 K (vibrations below 60 cm^-1 counted as 60): 425.2 J/(mol K)
Rotational constants (GHz): 2.349, 0.924, 0.813